## Tautomeric equilibria (computed, gas phase, 298.15 K, ±0.016 eV)

{"tautomer_a": "CSCNC(C)=O", "tautomer_b": "C=C(O)NCSC", "delta_h_a_to_b_ev": 1.093, "delta_g_a_to_b_ev": 1.122}
{"tautomer_a": "CSCNC(C)=O", "tautomer_b": "CSCN=C(C)O", "delta_h_a_to_b_ev": 0.535, "delta_g_a_to_b_ev": 0.572}
{"tautomer_a": "N#CCC(=O)NCCN", "tautomer_b": "N#CCC(O)=NCCN", "delta_h_a_to_b_ev": 0.680, "delta_g_a_to_b_ev": 0.707}
{"tautomer_a": "N#CCC(=O)NCCN", "tautomer_b": "N#CC=C(O)NCCN", "delta_h_a_to_b_ev": 0.555, "delta_g_a_to_b_ev": 0.613}
{"tautomer_a": "N#CCC(=O)NCF", "tautomer_b": "N#CC=C(O)NCF", "delta_h_a_to_b_ev": 0.594, "delta_g_a_to_b_ev": 0.612}
{"tautomer_a": "N#CCC(=O)NCF", "tautomer_b": "N#CCC(O)=NCF", "delta_h_a_to_b_ev": 0.600, "delta_g_a_to_b_ev": 0.611}
{"tautomer_a": "N#CCC(=O)NCS", "tautomer_b": "N#CCC(O)=NCS", "delta_h_a_to_b_ev": 0.653, "delta_g_a_to_b_ev": 0.661}
{"tautomer_a": "N#CCC(=O)NCS", "tautomer_b": "N#CC=C(O)NCS", "delta_h_a_to_b_ev": 0.665, "delta_g_a_to_b_ev": 0.677}
{"tautomer_a": "N#CCNC(=O)CBr", "tautomer_b": "N#CCNC(O)=CBr", "delta_h_a_to_b_ev": 0.966, "delta_g_a_to_b_ev": 0.985}
{"tautomer_a": "N#CCNC(=O)CBr", "tautomer_b": "N#CCN=C(O)CBr", "delta_h_a_to_b_ev": 0.572, "delta_g_a_to_b_ev": 0.590}
{"tautomer_a": "N#CCNC(=O)CC=O", "tautomer_b": "N#CCNC(O)=CC=O", "delta_h_a_to_b_ev": 0.200, "delta_g_a_to_b_ev": 0.249}
{"tautomer_a": "N#CCNC(=O)CC=O", "tautomer_b": "N#CCNC(=O)C=CO", "delta_h_a_to_b_ev": -0.083, "delta_g_a_to_b_ev": -0.042}
{"tautomer_a": "N#CCNC(=O)CC=O", "tautomer_b": "N#CCN=C(O)CC=O", "delta_h_a_to_b_ev": 0.519, "delta_g_a_to_b_ev": 0.538}
{"tautomer_a": "N#CCNC(=O)CC=O", "tautomer_b": "N#CCN=C(O)C=CO", "delta_h_a_to_b_ev": 0.479, "delta_g_a_to_b_ev": 0.531}